Tautomeric equilibria, computed (gas phase, 298.15 K, machine-learned potential, ±1.5 kJ/mol)

| tautomer A | tautomer B | ΔH (A to B) (kJ/mol) | ΔG (A to B) (kJ/mol) | B at equilibrium (%) |
| --- | --- | --- | --- | --- |
| Nc1ccccc1S | N=C1CC=CC=C1S | 108 | 105 | <1 |
| Nc1ccccc1S | NC1=CC=CCC1=S | 98 | 96 | <1 |
| Nc1ccccc1S | N=C1CCC=CC1=S | 116 | 115 | <1 |
| Nc1ccccc1S | NC1=CCC=CC1=S | 88 | 88 | <1 |
| O=C(O)c1ccccc1O | O=C(O)C1=CC=CCC1=O | 96 | 92 | <1 |
| O=C(O)c1ccccc1O | O=C(O)C1C=CC=CC1=O | 112 | 109 | <1 |